Reaction enthalpies from bond strengths (computed, isolated molecules, 298.15 K, bond dissociation enthalpies in kcal/mol, machine-learned potential, ±0.5 kcal/mol)

O=c1cc(-c2cccs2)cc[nH]1 + hydrogen ([H][H]) → 2-pyridone (O=c1cccc[nH]1) + thiophene (c1ccsc1): ΔH -2.7 kcal/mol
  broken: C-C in O=c1cc(-c2cccs2)cc[nH]1 122.2, H-H in hydrogen ([H][H]) 104.1
  formed: C-H in 2-pyridone (O=c1cccc[nH]1) 111.1, C-H in thiophene (c1ccsc1) 117.9